Computed bond strengths of C#CC=N (gas phase, 298.15 K, from a machine-learned potential, ±0.016 eV)

bond  radicals formed                 bond dissociation enthalpy (eV)
C-C   [C]#C + [CH]=N                  5.309
C-H   [C]#CC=N + [H] (hydrogen atom)  5.768
C-H   C#C[C]=N + [H] (hydrogen atom)  4.039
N-H   C#CC=[N] + [H] (hydrogen atom)  4.003